Calculated conformers (gas phase, atoms numbered as in the SMILES, hydrogens last, from a machine-learned potential, ±0.4 kJ/mol):

COC(=O)/C=C/[C@H](O)c1ccccc1

conformer	shape	energy above the lowest (kJ/mol)
1	C1-O2-C3-O4 0°; O2-C3-C5-C6 180°; C5-C6-C7-O8 4°; C6-C7-O8-H21 -170°; C6-C7-C9-C10 65°	0.00
2	C1-O2-C3-O4 0°; O2-C3-C5-C6 -1°; C5-C6-C7-O8 4°; C6-C7-O8-H21 -170°; C6-C7-C9-C10 65°	2.78
3	C1-O2-C3-O4 0°; O2-C3-C5-C6 178°; C5-C6-C7-O8 -123°; C6-C7-O8-H21 53°; C6-C7-C9-C10 93°	4.04
4	C1-O2-C3-O4 -1°; O2-C3-C5-C6 -179°; C5-C6-C7-O8 -128°; C6-C7-O8-H21 -169°; C6-C7-C9-C10 -108°	4.77
5	C1-O2-C3-O4 -1°; O2-C3-C5-C6 -1°; C5-C6-C7-O8 -122°; C6-C7-O8-H21 54°; C6-C7-C9-C10 -82°	5.41

COC(=O)/C=C\[C@H](O)c1ccccc1

conformer	shape	energy above the lowest (kJ/mol)
1	C1-O2-C3-O4 0°; O2-C3-C5-C6 -165°; C5-C6-C7-O8 -71°; C6-C7-O8-H21 71°; C6-C7-C9-C10 -62°; hydrogen bond O8-H···O4 1.97 Å	0.00
2	C1-O2-C3-O4 0°; O2-C3-C5-C6 172°; C5-C6-C7-O8 -143°; C6-C7-O8-H21 -177°; C6-C7-C9-C10 -102°	2.25
3	C1-O2-C3-O4 1°; O2-C3-C5-C6 169°; C5-C6-C7-O8 54°; C6-C7-O8-H21 -63°; C6-C7-C9-C10 145°; hydrogen bond O8-H···O4 1.82 Å	5.70
4	C1-O2-C3-O4 1°; O2-C3-C5-C6 169°; C5-C6-C7-O8 50°; C6-C7-O8-H21 -58°; C6-C7-C9-C10 125°; hydrogen bond O8-H···O4 1.79 Å	5.99

CO[C@H](O)/C=C/Br

conformer	shape	energy above the lowest (kJ/mol)
1	C1-O2-C3-O4 -67°; O2-C3-O4-H12 -68°; O2-C3-C5-C6 -1°	0.00
2	C1-O2-C3-O4 -67°; O2-C3-O4-H12 -62°; O2-C3-C5-C6 142°	1.85
3	C1-O2-C3-O4 64°; O2-C3-O4-H12 63°; O2-C3-C5-C6 133°	3.97
4	C1-O2-C3-O4 -67°; O2-C3-O4-H12 -65°; O2-C3-C5-C6 -130°	5.28
5	C1-O2-C3-O4 -67°; O2-C3-O4-H12 90°; O2-C3-C5-C6 134°	10.70